Deprotonation enthalpies, calculated (isolated molecules, 298.15 K, machine-learned potential, ±1.8 kJ/mol):

COCOC(=O)C(N)OC:

ion formed: atom; deprotonation enthalpy (kJ/mol)
COCOC(=O)[C-](N)OC: C; 1538.1
COCOC(=O)C([NH-])OC: N; 1564.0

O=C(NO)NO:

O=C([N-]O)NO: N; 1418.7
O=C(N[O-])NO: O; 1437.8

CNc1ccc[nH]1:

CNc1ccc[n-]1: N; 1494.5
C[N-]c1ccc[nH]1: N; 1537.8